**Computed reaction enthalpies from bond strengths (isolated molecules, 298.15 K, bond dissociation enthalpies in kJ/mol, ±3 kJ/mol)**

CC(=O)OC=CC(O)c1ccccc1 + O -> CC(=O)O + OC=CC(O)c1ccccc1; broken C-O in CC(=O)OC=CC(O)c1ccccc1 308.2, O-H in O 496.4; formed C-O in CC(=O)O 457.5, O-H in OC=CC(O)c1ccccc1 357.5; ΔH 804.6 - 815.0 = -10.4 kJ/mol